**Computed isomers (isolated molecules, 298.15 K)**

**C4H10O2Si2 (±0.4 kcal/mol)**

{"isomer": "O=C(/C=C(\\O)[SiH3])C[SiH3]", "relative_enthalpy_kcal_per_mol": 9.1}
{"isomer": "O=C1OC[C@H]([SiH3])[C@H]1[SiH3]", "relative_enthalpy_kcal_per_mol": 0.0}

**C10H13FO3 (±0.2 kcal/mol)**

{"isomer": "OCC[C@H](O)[C@H](O)c1ccc(F)cc1", "relative_enthalpy_kcal_per_mol": 0.0}
{"isomer": "OCC[C@H](O)[C@@H](O)c1ccc(F)cc1", "relative_enthalpy_kcal_per_mol": 0.2}

**C7H13NO (±0.19 kcal/mol)**

{"isomer": "C=C(C)C/C(O)=C\\CN", "relative_enthalpy_kcal_per_mol": 5.1}
{"isomer": "C=C(C)C/C(O)=C/CN", "relative_enthalpy_kcal_per_mol": 0.0}

**C6H10O5S (±0.2 kcal/mol)**

{"isomer": "C[S@](=O)[C@H](O)C(=O)CCC(=O)O", "relative_enthalpy_kcal_per_mol": 0.0}
{"isomer": "C[S@](=O)[C@@H](O)C(=O)CCC(=O)O", "relative_enthalpy_kcal_per_mol": 0.6}

**C7H10O3 (±0.2 kcal/mol)**

{"isomer": "CC(=O)O[C@H]1O[C@H]1C1CC1", "relative_enthalpy_kcal_per_mol": 0.8}
{"isomer": "CC(=O)O[C@H]1O[C@@H]1C1CC1", "relative_enthalpy_kcal_per_mol": 0.0}

**C15H13N3O3 (±0.9 kcal/mol)**

{"isomer": "Cc1ccc(C(=O)Nc2ccc(C=O)cn2)cc1C(N)=O", "relative_enthalpy_kcal_per_mol": 0.0}
{"isomer": "O=CO/N=C(\\NO)c1cccc(/C=N/c2ccccc2)c1", "relative_enthalpy_kcal_per_mol": 102.3}
{"isomer": "C#Cc1c(CCO)ccc(C(C)=O)c1Oc1ccnnn1", "relative_enthalpy_kcal_per_mol": 116.6}
{"isomer": "COCNc1ccc(C(=O)c2ccc3ncoc3c2)cn1", "relative_enthalpy_kcal_per_mol": 38.4}

**C9H6FN (±0.2 kcal/mol)**

{"isomer": "N#Cc1ccc(/C=C/F)cc1", "relative_enthalpy_kcal_per_mol": 0.9}
{"isomer": "N#Cc1ccc(/C=C\\F)cc1", "relative_enthalpy_kcal_per_mol": 0.0}

**C6H14O2 (±0.4 kcal/mol)**

{"isomer": "CC(C)C(CO)CO", "relative_enthalpy_kcal_per_mol": 1.1}
{"isomer": "CC(C)(C)COCO", "relative_enthalpy_kcal_per_mol": 0.0}
{"isomer": "COCOCC(C)C", "relative_enthalpy_kcal_per_mol": 12.3}
{"isomer": "CC(C)COCCO", "relative_enthalpy_kcal_per_mol": 7.3}
{"isomer": "COOCC(C)(C)C", "relative_enthalpy_kcal_per_mol": 60.3}
{"isomer": "CCCOCCCO", "relative_enthalpy_kcal_per_mol": 8.2}